**Bond lengths and angles (calculated, gas phase, atoms numbered as in the SMILES, hydrogens last)**

C=C[C@@H]1C[C@@H](C(F)F)C[C@@H](OCC)[C@H]1C(=O)O[C@@H]1CCCCS1:

{"bond": "C1=C2", "length_angstrom": 1.332}
{"bond": "C2-C3", "length_angstrom": 1.508}
{"bond": "C3-C4", "length_angstrom": 1.529}
{"bond": "C4-C5", "length_angstrom": 1.528}
{"bond": "C5-C6", "length_angstrom": 1.508}
{"bond": "C6-F7", "length_angstrom": 1.360}
{"bond": "C6-F8", "length_angstrom": 1.362}
{"bond": "C5-C9", "length_angstrom": 1.525}
{"bond": "C9-C10", "length_angstrom": 1.516}
{"bond": "C10-O11", "length_angstrom": 1.411}
{"bond": "O11-C12", "length_angstrom": 1.419}
{"bond": "C12-C13", "length_angstrom": 1.509}
{"bond": "C10-C14", "length_angstrom": 1.544}
{"bond": "C14-C15", "length_angstrom": 1.510}
{"bond": "C15=O16", "length_angstrom": 1.205}
{"bond": "C15-O17", "length_angstrom": 1.348}
{"bond": "O17-C18", "length_angstrom": 1.433}
{"bond": "C18-C19", "length_angstrom": 1.514}
{"bond": "C19-C20", "length_angstrom": 1.526}
{"bond": "C20-C21", "length_angstrom": 1.524}
{"bond": "C21-C22", "length_angstrom": 1.521}
{"bond": "C22-S23", "length_angstrom": 1.811}
{"bond": "C14-C3", "length_angstrom": 1.545}
{"bond": "S23-C18", "length_angstrom": 1.811}
{"bond": "C1-H24", "length_angstrom": 1.081}
{"bond": "C1-H25", "length_angstrom": 1.080}
{"bond": "C2-H26", "length_angstrom": 1.086}
{"bond": "C3-H27", "length_angstrom": 1.095}
{"bond": "C4-H28", "length_angstrom": 1.092}
{"bond": "C4-H29", "length_angstrom": 1.089}
{"bond": "C5-H30", "length_angstrom": 1.094}
{"bond": "C6-H31", "length_angstrom": 1.091}
{"bond": "C9-H32", "length_angstrom": 1.091}
{"bond": "C9-H33", "length_angstrom": 1.089}
{"bond": "C10-H34", "length_angstrom": 1.099}
{"bond": "C12-H35", "length_angstrom": 1.093}
{"bond": "C12-H36", "length_angstrom": 1.096}
{"bond": "C13-H37", "length_angstrom": 1.089}
{"bond": "C13-H38", "length_angstrom": 1.088}
{"bond": "C13-H39", "length_angstrom": 1.088}
{"bond": "C14-H40", "length_angstrom": 1.091}
{"bond": "C18-H41", "length_angstrom": 1.090}
{"bond": "C19-H42", "length_angstrom": 1.091}
{"bond": "C19-H43", "length_angstrom": 1.091}
{"bond": "C20-H44", "length_angstrom": 1.090}
{"bond": "C20-H45", "length_angstrom": 1.094}
{"bond": "C21-H46", "length_angstrom": 1.092}
{"bond": "C21-H47", "length_angstrom": 1.092}
{"bond": "C22-H48", "length_angstrom": 1.089}
{"bond": "C22-H49", "length_angstrom": 1.092}

{"angle": "C1-C2-C3", "value_degrees": 127.3}
{"angle": "C2-C3-C4", "value_degrees": 114.5}
{"angle": "C2-C3-C14", "value_degrees": 109.0}
{"angle": "C4-C3-C14", "value_degrees": 112.4}
{"angle": "C3-C4-C5", "value_degrees": 112.4}
{"angle": "C4-C5-C6", "value_degrees": 110.2}
{"angle": "C4-C5-C9", "value_degrees": 110.7}
{"angle": "C6-C5-C9", "value_degrees": 111.7}
{"angle": "C5-C6-F7", "value_degrees": 111.1}
{"angle": "C5-C6-F8", "value_degrees": 110.5}
{"angle": "F7-C6-F8", "value_degrees": 106.7}
{"angle": "C5-C9-C10", "value_degrees": 110.0}
{"angle": "C9-C10-O11", "value_degrees": 107.2}
{"angle": "C9-C10-C14", "value_degrees": 111.9}

C=C[C@@H]1C[C@@H](C(F)F)C[C@H](OCC)[C@H]1C(=O)O[C@@H]1CCCCS1:

{"bond": "C1=C2", "length_angstrom": 1.332}
{"bond": "C2-C3", "length_angstrom": 1.503}
{"bond": "C3-C4", "length_angstrom": 1.534}
{"bond": "C4-C5", "length_angstrom": 1.527}
{"bond": "C5-C6", "length_angstrom": 1.506}
{"bond": "C6-F7", "length_angstrom": 1.362}
{"bond": "C6-F8", "length_angstrom": 1.362}
{"bond": "C5-C9", "length_angstrom": 1.526}
{"bond": "C9-C10", "length_angstrom": 1.526}
{"bond": "C10-O11", "length_angstrom": 1.421}
{"bond": "O11-C12", "length_angstrom": 1.417}
{"bond": "C12-C13", "length_angstrom": 1.509}
{"bond": "C10-C14", "length_angstrom": 1.530}
{"bond": "C14-C15", "length_angstrom": 1.515}
{"bond": "C15=O16", "length_angstrom": 1.204}
{"bond": "C15-O17", "length_angstrom": 1.350}
{"bond": "O17-C18", "length_angstrom": 1.439}
{"bond": "C18-C19", "length_angstrom": 1.516}
{"bond": "C19-C20", "length_angstrom": 1.525}
{"bond": "C20-C21", "length_angstrom": 1.524}
{"bond": "C21-C22", "length_angstrom": 1.520}
{"bond": "C22-S23", "length_angstrom": 1.812}
{"bond": "C14-C3", "length_angstrom": 1.548}
{"bond": "S23-C18", "length_angstrom": 1.805}
{"bond": "C1-H24", "length_angstrom": 1.083}
{"bond": "C1-H25", "length_angstrom": 1.080}
{"bond": "C2-H26", "length_angstrom": 1.082}
{"bond": "C3-H27", "length_angstrom": 1.091}
{"bond": "C4-H28", "length_angstrom": 1.097}
{"bond": "C4-H29", "length_angstrom": 1.089}
{"bond": "C5-H30", "length_angstrom": 1.093}
{"bond": "C6-H31", "length_angstrom": 1.091}
{"bond": "C9-H32", "length_angstrom": 1.092}
{"bond": "C9-H33", "length_angstrom": 1.089}
{"bond": "C10-H34", "length_angstrom": 1.095}
{"bond": "C12-H35", "length_angstrom": 1.096}
{"bond": "C12-H36", "length_angstrom": 1.094}
{"bond": "C13-H37", "length_angstrom": 1.088}
{"bond": "C13-H38", "length_angstrom": 1.088}
{"bond": "C13-H39", "length_angstrom": 1.089}
{"bond": "C14-H40", "length_angstrom": 1.093}
{"bond": "C18-H41", "length_angstrom": 1.088}
{"bond": "C19-H42", "length_angstrom": 1.091}
{"bond": "C19-H43", "length_angstrom": 1.091}
{"bond": "C20-H44", "length_angstrom": 1.090}
{"bond": "C20-H45", "length_angstrom": 1.093}
{"bond": "C21-H46", "length_angstrom": 1.092}
{"bond": "C21-H47", "length_angstrom": 1.092}
{"bond": "C22-H48", "length_angstrom": 1.091}
{"bond": "C22-H49", "length_angstrom": 1.089}

{"angle": "C1-C2-C3", "value_degrees": 122.6}
{"angle": "C2-C3-C4", "value_degrees": 112.1}
{"angle": "C2-C3-C14", "value_degrees": 112.6}
{"angle": "C4-C3-C14", "value_degrees": 109.9}
{"angle": "C3-C4-C5", "value_degrees": 111.8}
{"angle": "C4-C5-C6", "value_degrees": 110.2}
{"angle": "C4-C5-C9", "value_degrees": 110.3}
{"angle": "C6-C5-C9", "value_degrees": 109.9}
{"angle": "C5-C6-F7", "value_degrees": 110.5}
{"angle": "C5-C6-F8", "value_degrees": 110.7}
{"angle": "F7-C6-F8", "value_degrees": 106.5}
{"angle": "C5-C9-C10", "value_degrees": 111.8}
{"angle": "C9-C10-O11", "value_degrees": 111.6}
{"angle": "C9-C10-C14", "value_degrees": 112.2}

C=C[C@@H]1C[C@@H](C(N)=O)N1:

{"bond": "C1=C2", "length_angstrom": 1.332}
{"bond": "C2-C3", "length_angstrom": 1.490}
{"bond": "C3-C4", "length_angstrom": 1.547}
{"bond": "C4-C5", "length_angstrom": 1.544}
{"bond": "C5-C6", "length_angstrom": 1.512}
{"bond": "C6-N7", "length_angstrom": 1.350}
{"bond": "C6=O8", "length_angstrom": 1.218}
{"bond": "C5-N9", "length_angstrom": 1.481}
{"bond": "N9-C3", "length_angstrom": 1.492}
{"bond": "C1-H10", "length_angstrom": 1.080}
{"bond": "C1-H11", "length_angstrom": 1.082}
{"bond": "C2-H12", "length_angstrom": 1.087}
{"bond": "C3-H13", "length_angstrom": 1.090}
{"bond": "C4-H14", "length_angstrom": 1.085}
{"bond": "C4-H15", "length_angstrom": 1.087}
{"bond": "C5-H16", "length_angstrom": 1.091}
{"bond": "N7-H17", "length_angstrom": 1.005}
{"bond": "N7-H18", "length_angstrom": 1.002}
{"bond": "N9-H19", "length_angstrom": 1.013}

{"angle": "C1-C2-C3", "value_degrees": 123.8}
{"angle": "C2-C3-C4", "value_degrees": 113.9}
{"angle": "C2-C3-N9", "value_degrees": 113.8}
{"angle": "C4-C3-N9", "value_degrees": 88.5}
{"angle": "C3-C4-C5", "value_degrees": 86.7}
{"angle": "C4-C5-C6", "value_degrees": 115.7}
{"angle": "C4-C5-N9", "value_degrees": 89.0}
{"angle": "C6-C5-N9", "value_degrees": 116.3}
{"angle": "C5-C6-N7", "value_degrees": 114.2}
{"angle": "C5-C6-O8", "value_degrees": 121.1}
{"angle": "N7-C6-O8", "value_degrees": 124.6}
{"angle": "C5-N9-C3", "value_degrees": 91.0}

C=C[C@@H]1C[C@H](C(N)=O)N1:

{"bond": "C1=C2", "length_angstrom": 1.332}
{"bond": "C2-C3", "length_angstrom": 1.486}
{"bond": "C3-C4", "length_angstrom": 1.545}
{"bond": "C4-C5", "length_angstrom": 1.544}
{"bond": "C5-C6", "length_angstrom": 1.512}
{"bond": "C6-N7", "length_angstrom": 1.351}
{"bond": "C6=O8", "length_angstrom": 1.218}
{"bond": "C5-N9", "length_angstrom": 1.480}
{"bond": "N9-C3", "length_angstrom": 1.489}
{"bond": "C1-H10", "length_angstrom": 1.082}
{"bond": "C1-H11", "length_angstrom": 1.080}
{"bond": "C2-H12", "length_angstrom": 1.085}
{"bond": "C3-H13", "length_angstrom": 1.094}
{"bond": "C4-H14", "length_angstrom": 1.084}
{"bond": "C4-H15", "length_angstrom": 1.088}
{"bond": "C5-H16", "length_angstrom": 1.091}
{"bond": "N7-H17", "length_angstrom": 1.005}
{"bond": "N7-H18", "length_angstrom": 1.002}
{"bond": "N9-H19", "length_angstrom": 1.012}

{"angle": "C1-C2-C3", "value_degrees": 123.9}
{"angle": "C2-C3-C4", "value_degrees": 118.9}
{"angle": "C2-C3-N9", "value_degrees": 115.1}
{"angle": "C4-C3-N9", "value_degrees": 88.2}
{"angle": "C3-C4-C5", "value_degrees": 86.3}
{"angle": "C4-C5-C6", "value_degrees": 116.0}
{"angle": "C4-C5-N9", "value_degrees": 88.5}
{"angle": "C6-C5-N9", "value_degrees": 116.5}
{"angle": "C5-C6-N7", "value_degrees": 114.2}
{"angle": "C5-C6-O8", "value_degrees": 121.3}
{"angle": "N7-C6-O8", "value_degrees": 124.6}
{"angle": "C5-N9-C3", "value_degrees": 90.7}